Conformers, computed (gas phase, atoms numbered as in the SMILES, hydrogens last, from a machine-learned potential, ±0.1 kcal/mol)

C[S@](=O)[C@H](C=O)CC(F)F

| conformer | shape | relative energy (kcal/mol) |
| --- | --- | --- |
| 1 | C1-S2-C4-C5 59°; S2-C4-C5-O6 -122°; S2-C4-C7-C8 -162°; C4-C7-C8-F9 176° | 0.00 |
| 2 | C1-S2-C4-C5 -81°; S2-C4-C5-O6 86°; S2-C4-C7-C8 -168°; C4-C7-C8-F9 59° | 0.17 |
| 3 | C1-S2-C4-C5 61°; S2-C4-C5-O6 -101°; S2-C4-C7-C8 -146°; C4-C7-C8-F9 64° | 0.62 |
| 4 | C1-S2-C4-C5 -76°; S2-C4-C5-O6 16°; S2-C4-C7-C8 -84°; C4-C7-C8-F9 -60° | 0.65 |
| 5 | C1-S2-C4-C5 -162°; S2-C4-C5-O6 -128°; S2-C4-C7-C8 -168°; C4-C7-C8-F9 58° | 1.06 |

C[S@](=O)[C@@H](C=O)CC(F)F

| conformer | shape | relative energy (kcal/mol) |
| --- | --- | --- |
| 1 | C1-S2-C4-C5 -69°; S2-C4-C5-O6 92°; S2-C4-C7-C8 152°; C4-C7-C8-F9 -62° | 0.00 |
| 2 | C1-S2-C4-C5 58°; S2-C4-C5-O6 -95°; S2-C4-C7-C8 170°; C4-C7-C8-F9 58° | 0.02 |
| 3 | C1-S2-C4-C5 159°; S2-C4-C5-O6 125°; S2-C4-C7-C8 166°; C4-C7-C8-F9 -175° | 0.46 |
| 4 | C1-S2-C4-C5 56°; S2-C4-C5-O6 -102°; S2-C4-C7-C8 65°; C4-C7-C8-F9 174° | 0.68 |
| 5 | C1-S2-C4-C5 58°; S2-C4-C5-O6 -98°; S2-C4-C7-C8 172°; C4-C7-C8-F9 180° | 0.73 |

C[S@](=O)[C@H](C=O)CC1CC1

| conformer | shape | relative energy (kcal/mol) |
| --- | --- | --- |
| 1 | C1-S2-C4-C5 59°; S2-C4-C5-O6 -117°; S2-C4-C7-C8 -162°; C4-C7-C8-C9 81° | 0.00 |
| 2 | C1-S2-C4-C5 -77°; S2-C4-C5-O6 92°; S2-C4-C7-C8 -171°; C4-C7-C8-C9 83° | 0.06 |
| 3 | C1-S2-C4-C5 -75°; S2-C4-C5-O6 13°; S2-C4-C7-C8 65°; C4-C7-C8-C9 -158° | 0.20 |
| 4 | C1-S2-C4-C5 -76°; S2-C4-C5-O6 98°; S2-C4-C7-C8 -173°; C4-C7-C8-C9 -157° | 0.28 |
| 5 | C1-S2-C4-C5 -73°; S2-C4-C5-O6 9°; S2-C4-C7-C8 65°; C4-C7-C8-C9 86° | 0.82 |

C[S@](=O)[C@@H](C=O)CC1CC1

| conformer | shape | relative energy (kcal/mol) |
| --- | --- | --- |
| 1 | C1-S2-C4-C5 58°; S2-C4-C5-O6 -105°; S2-C4-C7-C8 176°; C4-C7-C8-C9 157° | 0.00 |
| 2 | C1-S2-C4-C5 49°; S2-C4-C5-O6 -109°; S2-C4-C7-C8 62°; C4-C7-C8-C9 -160° | 0.00 |
| 3 | C1-S2-C4-C5 -73°; S2-C4-C5-O6 112°; S2-C4-C7-C8 158°; C4-C7-C8-C9 -79° | 0.27 |
| 4 | C1-S2-C4-C5 158°; S2-C4-C5-O6 122°; S2-C4-C7-C8 163°; C4-C7-C8-C9 -82° | 1.47 |
| 5 | C1-S2-C4-C5 59°; S2-C4-C5-O6 -112°; S2-C4-C7-C8 -76°; C4-C7-C8-C9 -89° | 1.55 |

C[S@](=O)[C@H](C=O)CC=O

| conformer | shape | relative energy (kcal/mol) |
| --- | --- | --- |
| 1 | C1-S2-C4-C5 -169°; S2-C4-C5-O6 -136°; S2-C4-C7-C8 -103°; C4-C7-C8-O9 1° | 0.00 |
| 2 | C1-S2-C4-C5 -64°; S2-C4-C5-O6 -77°; S2-C4-C7-C8 -174°; C4-C7-C8-O9 -4° | 0.51 |
| 3 | C1-S2-C4-C5 59°; S2-C4-C5-O6 -109°; S2-C4-C7-C8 -160°; C4-C7-C8-O9 3° | 0.64 |
| 4 | C1-S2-C4-C5 -77°; S2-C4-C5-O6 19°; S2-C4-C7-C8 -162°; C4-C7-C8-O9 0° | 1.23 |
| 5 | C1-S2-C4-C5 50°; S2-C4-C5-O6 -126°; S2-C4-C7-C8 -81°; C4-C7-C8-O9 -5° | 1.90 |

C[S@](=O)[C@H](C=O)CCCl

| conformer | shape | relative energy (kcal/mol) |
| --- | --- | --- |
| 1 | C1-S2-C4-C5 60°; S2-C4-C5-O6 -119°; S2-C4-C7-C8 -163°; C4-C7-C8-Cl9 63° | 0.00 |
| 2 | C1-S2-C4-C5 -76°; S2-C4-C5-O6 14°; S2-C4-C7-C8 -85°; C4-C7-C8-Cl9 -65° | 0.70 |
| 3 | C1-S2-C4-C5 59°; S2-C4-C5-O6 -119°; S2-C4-C7-C8 -161°; C4-C7-C8-Cl9 179° | 0.99 |
| 4 | C1-S2-C4-C5 -63°; S2-C4-C5-O6 -94°; S2-C4-C7-C8 -180°; C4-C7-C8-Cl9 57° | 1.26 |
| 5 | C1-S2-C4-C5 56°; S2-C4-C5-O6 -122°; S2-C4-C7-C8 -59°; C4-C7-C8-Cl9 -60° | 1.38 |